Calculated conformers of C=C[C@@H](N)C(=O)OCOC (isolated molecules, atoms numbered as in the SMILES, hydrogens last, machine-learned potential, ±0.1 kcal/mol)

conformer: shape | relative energy (kcal/mol)
1: C1-C2-C3-N4 -10°; C2-C3-N4-H15 -42°; C2-C3-C5-O6 -103°; C3-C5-O7-C8 -172°; C5-O7-C8-O9 100° | 0.00
2: C1-C2-C3-N4 4°; C2-C3-N4-H15 73°; C2-C3-C5-O6 -113°; C3-C5-O7-C8 -178°; C5-O7-C8-O9 177° | 0.06
3: C1-C2-C3-N4 121°; C2-C3-N4-H15 -39°; C2-C3-C5-O6 -92°; C3-C5-O7-C8 -175°; C5-O7-C8-O9 177° | 0.58
4: C1-C2-C3-N4 -10°; C2-C3-N4-H15 -42°; C2-C3-C5-O6 -103°; C3-C5-O7-C8 -175°; C5-O7-C8-O9 180° | 0.94
5: C1-C2-C3-N4 133°; C2-C3-N4-H15 -175°; C2-C3-C5-O6 -97°; C3-C5-O7-C8 -175°; C5-O7-C8-O9 174° | 1.19